Computed reaction energies (isolated molecules, 298.15 K, from a machine-learned potential, ±3 kJ/mol):

reaction: type | ΔH (kJ/mol) | Gibbs energy of reaction (kJ/mol)
- C#CCCC(=O)OC(C)CC(=C)C + water, O = C#CCCC(=O)OC(C)CC(C)(C)O: addition of water to the C=C bond | -53 | 2
- C#CCCC(=O)OC(C)CC(=C)C + water, O = C#CCCC(=O)OC(C)CC(C)CO: addition of water to the C=C bond | -25 | 26
- C#CCCC(=O)OC(C)CC(=C)C + methane, C = C#CCCC(=O)OCCC(=C)C + ethane, CC: exchange of groups with methane | 29 | 25
- C#CCCC(=O)OC(C)CC(=C)C + chlorine, ClCl = C#CCCC(=O)OC(CCl)CC(=C)C + hydrogen chloride, Cl: chlorination of a saturated carbon | -113 | -107
- C#CCCC(=O)OC(C)CC(=C)C + hydrogen chloride, Cl = C#CCCC(=O)OC(C)CC(C)CCl: addition of hydrogen chloride to the C=C bond | -51 | -3
- C#CCCC(=O)OC(C)CC(=C)C + hydrogen, [H][H] = C#CCCC(=O)OC(C)CC(C)C: hydrogenation of the C=C bond | -119 | -82
- C#CCCC(=O)OC(C)CC(=C)C + hydrogen chloride, Cl = C#CCCC(=O)OC(C)CC(C)(C)Cl: addition of hydrogen chloride to the C=C bond | -71 | -22
- C#CCCC(=O)OC(C)CC(=C)C + bromine, BrBr = C#CCCC(=O)OC(C)CC(C)(Br)CBr: addition of bromine to the C=C bond | -123 | -67
- C#CCCC(C)OC(C)=O + chlorine, ClCl = C#CC(Cl)CC(C)OC(C)=O + hydrogen chloride, Cl: chlorination of a saturated carbon | -112 | -109
- C#CCCC(C)OC(C)=O + methane, C = C#CCCCOC(C)=O + ethane, CC: exchange of groups with methane | 28 | 23
- C#CCCC(C)OC(C)=O + chlorine, ClCl = C#CCCC(CCl)OC(C)=O + hydrogen chloride, Cl: chlorination of a saturated carbon | -112 | -110
- C#CCCC(C)OC(C)=O + hydrogen, [H][H] = C=CCCC(C)OC(C)=O: hydrogenation of the C#C bond to C=C | -167 | -130
- C#CCCC(C)OC(C)=O + methane, C = acetylene, C#C + CCCC(C)OC(C)=O: exchange of groups with methane | 31 | 29
- C#CCCC(C)OC(C)=O + water, O = C#CCCC(C)O + acetic acid, CC(=O)O: hydrolysis of the C(=O)-O bond | 17 | 10